Proton affinities, calculated (isolated molecules, 298.15 K, ±0.5 kcal/mol)

CC(C)(C)C(O)C(=O)CO:

ion formed	atom	proton affinity (kcal/mol)
CC(C)(C)C(O)C(=[OH+])CO	O	201.6
CC(C)(C)C([OH2+])C(=O)CO	O	195.1

CC(C)C(O)C(=O)CO:

ion formed	atom	proton affinity (kcal/mol)
CC(C)C(O)C(=[OH+])CO	O	199.5
CC(C)C([OH2+])C(=O)CO	O	193.8

CC(O)C(=O)CO:

ion formed	atom	proton affinity (kcal/mol)
CC(O)C(=[OH+])CO	O	197.3
CC([OH2+])C(=O)CO	O	192.2

CN(C)C(O)C(=O)CO:

ion formed	atom	proton affinity (kcal/mol)
C[NH+](C)C(O)C(=O)CO	N	222.8
CN(C)C(O)C(=[OH+])CO	O	195.4

COc1ccc(C(O)C(=O)CO)cc1:

ion formed	atom	proton affinity (kcal/mol)
COc1ccc(C(O)C(=[OH+])CO)cc1	O	203.0
COc1ccc(C([OH2+])C(=O)CO)cc1	O	199.4
C[OH+]c1ccc(C(O)C(=O)CO)cc1	O	185.8

CS(=O)C(O)C(=O)CO:

ion formed	atom	proton affinity (kcal/mol)
CS(=[OH+])C(O)C(=O)CO	O	209.2

C[Si](C)(C)C(O)C(=O)CO:

ion formed	atom	proton affinity (kcal/mol)
C[Si](C)(C)C(O)C(=[OH+])CO	O	208.2

N#CCC(O)C(=O)CO:

ion formed	atom	proton affinity (kcal/mol)
[NH+]#CCC(O)C(=O)CO	N	191.8
N#CCC(O)C(=[OH+])CO	O	191.6
N#CCC(O)C(=O)C[OH2+]	O	190.9
N#CCC([OH2+])C(=O)CO	O	184.4